**Calculated geometry (gas phase, Å, at the energy minimum)**

42
C14H22N2O3S
C -3.595 2.664 0.983
C 0.651 -1.723 -1.191
H 0.456 -3.544 -2.261
H -3.783 3.601 1.501
S 3.857 -0.471 0.906
H 3.597 -1.995 2.689
O 4.637 -0.483 -0.301
H -2.618 0.422 -0.061
C -2.300 -0.110 -2.692
C -1.170 -0.943 -2.186
C 2.133 -0.670 0.475
H -1.570 3.259 0.394
H -2.387 1.851 2.623
H 4.130 -2.806 1.174
H 5.280 -1.827 2.118
C -2.116 1.153 0.577
C -0.695 0.715 0.838
O -0.678 -0.504 1.576
H -2.044 0.948 -2.661
C -0.158 -0.609 -1.248
H -2.527 -0.386 -3.719
H -3.678 0.727 2.165
C -2.362 2.588 0.056
C 4.241 -1.937 1.816
H -2.514 2.731 -1.012
N -0.994 -2.175 -2.656
H -4.499 2.362 0.457
C 0.147 0.623 -0.452
C 1.655 0.643 -0.156
C 1.941 -1.873 -0.458
H 1.893 1.467 0.516
H 1.961 -2.804 0.112
H -0.083 1.515 -1.043
O 3.958 0.640 1.808
H 2.767 -1.903 -1.174
H -3.204 -0.252 -2.099
H 2.203 0.804 -1.087
H -1.030 -1.185 0.993
N 0.113 -2.630 -2.033
H -0.226 1.448 1.500
C -3.001 1.493 1.796
H 1.612 -0.825 1.419
SMILES: Cc1n[nH]c2c1[C@@H]([C@H](O)C1CCC1)C[C@H](S(C)(=O)=O)C2

31
C11H16N4
H 0.737 -0.751 2.938
H -1.481 0.074 2.350
C 0.604 -1.559 2.224
N 1.486 0.539 0.860
H -2.845 -0.728 -0.993
H 3.948 2.499 0.556
H -2.007 -1.419 -2.375
C 2.129 1.611 0.346
C -1.254 0.505 -1.799
H 2.219 3.161 -1.154
C -0.376 -2.324 0.095
H 1.591 -1.885 1.902
C -2.364 -0.488 -1.937
H 3.587 1.302 1.683
H -3.105 -0.066 -2.611
C 0.550 1.780 -1.367
N -0.119 2.205 -2.458
C -0.250 -1.122 1.035
C 0.385 0.057 0.305
N -1.211 1.445 -2.722
C -1.616 -0.685 1.579
H 0.086 2.988 -3.046
N 3.233 2.021 1.076
H -2.256 -0.262 0.809
H -2.130 -1.538 2.026
H 0.106 -2.393 2.722
H 0.611 -2.636 -0.247
H -0.829 -3.160 0.629
C -0.147 0.654 -0.873
C 1.703 2.291 -0.775
H -0.984 -2.115 -0.777
SMILES: Cc1n[nH]c2cc(N)nc(C(C)(C)C)c12

13
C5H5N3
H -2.190 1.059 0.034
C 1.456 -0.706 -0.695
H 2.853 0.805 -0.234
C -0.152 0.486 0.284
C 0.107 -0.731 -0.402
N 0.959 1.197 0.398
N -1.606 -2.574 -0.956
N 1.914 0.455 -0.201
C -1.450 0.968 0.827
H -1.310 1.938 1.295
H -1.842 0.270 1.566
C -0.825 -1.753 -0.714
H 2.086 -1.414 -1.202
SMILES: Cc1n[nH]cc1C#N